Calculated positions (bohr), a relaxed molecule. Atoms in the order of the SMILES, hydrogens last

{"atoms": ["C", "C", "C", "C", "C", "C", "O", "O", "C", "S", "C", "O", "O", "H", "H", "H", "H", "H", "H", "H", "H", "H", "H"],
 "positions": [[-1.75, 5.973, 8.852], [-0.909, 4.184, 6.936], [-0.239, 2.695, 5.336], [0.599, 0.95, 3.484], [-0.885, 0.037, 1.642], [0.162, -1.77, -0.19], [2.3, -2.552, -0.253], [-1.646, -2.463, -1.874], [-0.907, -4.238, -3.722], [-0.029, -2.786, -6.66], [2.794, -1.147, -5.997], [0.537, -4.865, -8.304], [-1.931, -0.981, -7.319], [-3.51, 6.869, 8.286], [-2.059, 5.011, 10.644], [-0.335, 7.436, 9.145], [2.546, 0.317, 3.566], [-2.839, 0.582, 1.439], [-2.55, -5.376, -4.201], [0.658, -5.405, -3.084], [4.187, -2.464, -5.267], [3.39, -0.363, -7.803], [2.413, 0.354, -4.652]]}

Bonds of each atom but hydrogen, with their lengths:
C1: C2 2.753, H14 2.054, H15 2.057, H16 2.056
C2: C1 2.753, C3 2.286
C3: C2 2.286, C4 2.679
C4: C3 2.679, C5 2.536, H17 2.049
C5: C4 2.536, C6 2.778, H18 2.039
C6: C5 2.778, O7 2.277, O8 2.566
O7: C6 2.277
O8: C6 2.566, C9 2.667
C9: O8 2.667, S10 3.393, H19 2.055, H20 2.054
S10: C9 3.393, C11 3.331, O12 2.710, O13 2.704
C11: S10 3.331, H21 2.051, H22 2.057, H23 2.051
O12: S10 2.710
O13: S10 2.704

Double bonds: C4=C5, C6=O7, S10=O12, S10=O13
Triple bond: C2#C3

SMILES: CC#C/C=C/C(=O)OCS(C)(=O)=O